## Calculated electron affinities of radicals (gas phase, 298.15 K, ±0.6 kcal/mol)

| radical | anion | electron affinity (kcal/mol) |
| --- | --- | --- |
| C=CC(CC)[N]C=Cc1ccco1 | C=CC(CC)[N-]C=Cc1ccco1 | 35.6 |
| C=C[C](CC(C=C)C(=C)C)S(C)(=O)=O | C=C[C-](CC(C=C)C(=C)C)S(C)(=O)=O | 47.7 |
| [CH2]S(=O)(=O)C(C=C)CC(C=C)C(=C)C | C=CC(CC(C=C)S([CH2-])(=O)=O)C(=C)C | 54.5 |
| O=C([CH]C1CC1)Nc1cccc(Cl)c1 | O=C([CH-]C1CC1)Nc1cccc(Cl)c1 | 45.4 |
| O=C(CC1CC1)[N]c1cccc(Cl)c1 | O=C(CC1CC1)[N-]c1cccc(Cl)c1 | 68.6 |